Proton affinities, calculated (isolated molecules, 298.15 K, from a machine-learned potential, ±0.6 kcal/mol):

Nc1cc(Br)cc(C=O)c1:

ion formed: atom; proton affinity (kcal/mol)
- [NH3+]c1cc(Br)cc(C=O)c1: N; 202.1
- Nc1cc(Br)cc(C=[OH+])c1: O; 200.7

Nc1cc(Br)cc(Cc2ccccc2)c1:

- [NH3+]c1cc(Br)cc(Cc2ccccc2)c1: N; 210.0

Nc1cc(C2CC2)cc(C(F)(F)F)c1:

- [NH3+]c1cc(C2CC2)cc(C(F)(F)F)c1: N; 206.4

Nc1cc(CO)cc(C(=O)O)c1:

- [NH3+]c1cc(CO)cc(C(=O)O)c1: N; 210.4
- Nc1cc(CO)cc(C(O)=[OH+])c1: O; 204.5
- Nc1cc(C[OH2+])cc(C(=O)O)c1: O; 191.8